Isomers (calculated, gas phase, 298.15 K):

**C7H12Si (±0.18 kcal/mol)**

isomer                 relative enthalpy (kcal/mol)
C=C(/C=C/[SiH3])C1CC1  0.0
C=C(/C=C\[SiH3])C1CC1  3.2

**C9H17P (±0.2 kcal/mol)**

isomer               relative enthalpy (kcal/mol)
CC/C(=C/P(C)C)C1CC1  0.4
CC/C(=C\P(C)C)C1CC1  0.0

**C9H15ClN6O6S (±0.3 kcal/mol)**

isomer                                                 relative enthalpy (kcal/mol)
CN[C@@](c1nnoc1Cl)([C@H](N)C(=O)OCS(N)(=O)=O)N(C)C=O   1.5
CN[C@@](c1nnoc1Cl)([C@@H](N)C(=O)OCS(N)(=O)=O)N(C)C=O  0.0

**C14H16O2S (±0.7 kcal/mol)**

isomer                                      relative enthalpy (kcal/mol)
C=C[C@@H](CC(C)=O)S/C=C\Oc1ccccc1           22.4
COc1ccc([C@H]2C=C[C@H]([S@@](C)=O)C=C2)cc1  29.2
COc1ccc(C[C@@H](CO)c2cccs2)cc1              0.0
C=C[C@@H](S/C=C\OC(C)=O)c1ccc(C)cc1         4.6